Cube of single atoms of Be and O, Be17O2, calculated

Start (Å):
Be (0.04, 0.08, 0.02); Be (1.62, 0.11, 0.01); Be (3.17, -0.16, 0.08); Be (3.17, 1.44, 0.04); Be (3.26, 2.94, 0.04); Be (2.10, 3.17, -0.11); Be (0.54, 3.15, 0.02); Be (-0.04, 2.37, -0.04); Be (-0.05, 0.10, 2.34); Be (2.24, 0.11, 3.31); Be (3.15, 0.48, 3.32); Be (3.27, 2.14, 3.17); Be (2.93, 3.37, 3.25); Be (1.34, 3.27, 3.17); Be (0.06, 3.19, 3.16); Be (0.01, 1.59, 3.29); O (3.24, -0.04, 1.54); Be (3.26, 3.24, 1.61); O (0.01, 3.26, 1.66)

Relaxed: Be17O2
Energy released: 67.8 eV, ±2%